**Reaction energies (computed, isolated molecules, 298.15 K, ±3 kJ/mol)**

reaction: type | reaction enthalpy (kJ/mol)
- CC(N)CCCN + C (methane) ⇌ CCCC(C)N + CN (methylamine): exchange of groups with methane | 18
- CC(N)CCCN + ClCl (chlorine) ⇌ CC(N)(Cl)CCCN + Cl (hydrogen chloride): chlorination of a saturated carbon | -159
- CC(N)CCCN + ClCl (chlorine) ⇌ CC(N)C(Cl)CCN + Cl (hydrogen chloride): chlorination of a saturated carbon | -138
- CS(=O)(=O)CNC(=O)CO + C (methane) ⇌ CCO (ethanol) + CS(=O)(=O)CNC=O: exchange of groups with methane | 38
- CS(=O)(=O)CNC(=O)CO ⇌ CS(=O)(=O)CNC(=O)C=O + [H][H] (hydrogen): loss of hydrogen from the alcohol | 91
- CS(=O)(=O)CNC(=O)CO + C (methane) ⇌ CC(=O)NCS(C)(=O)=O + CO (methanol): exchange of groups with methane | 22
- CS(=O)(=O)CNC(=O)CO + ClCl (chlorine) ⇌ O=C(CO)NCS(=O)(=O)CCl + Cl (hydrogen chloride): chlorination of a saturated carbon | -94
- CS(=O)(=O)CNC(=O)CO + O (water) ⇌ CS(=O)(=O)CN + O=C(O)CO: hydrolysis of the C(=O)-N bond | 23
- CS(=O)(=O)CNC(=O)CO + ClCl (chlorine) ⇌ CS(=O)(=O)C(Cl)NC(=O)CO + Cl (hydrogen chloride): chlorination of a saturated carbon | -103
- C1CC2NCC2O1 + ClCl (chlorine) ⇌ ClC1COC2CNC12 + Cl (hydrogen chloride): chlorination of a saturated carbon | -127
- C1CC2NCC2O1 + ClCl (chlorine) ⇌ ClC1NC2CCOC12 + Cl (hydrogen chloride): chlorination of a saturated carbon | -144
- N#CCCCC(Br)C1CCC1 + ClCl (chlorine) ⇌ N#CCCCC(Br)C1CCC1Cl + Cl (hydrogen chloride): chlorination of a saturated carbon | -132
- N#CCCCC(Br)C1CCC1 + Cl (hydrogen chloride) ⇌ N#CCCCC(Cl)C1CCC1 + Br (hydrogen bromide): exchange of bromine for chlorine | 11
- N#CCCCC(Br)C1CCC1 + [H][H] (hydrogen) ⇌ CCC(C)C(Br)CCCC#N: opening of the four-membered ring with hydrogen | -137
- N#CCCCC(Br)C1CCC1 + N (ammonia) ⇌ N#CCCCC(N)C1CCC1 + Br (hydrogen bromide): exchange of bromine for amino | 25
- N#CCCCC(Br)C1CCC1 + C (methane) ⇌ CC1CCC1 (methylcyclobutane) + N#CCCCCBr: exchange of groups with methane | 29
- N#CCCCC(Br)C1CCC1 + C (methane) ⇌ CC(Br)C1CCC1 + CCCC#N: exchange of groups with methane | 13
- N#CCCCC(Br)C1CCC1 ⇌ N#CCCCC=C1CCC1 + Br (hydrogen bromide): loss of hydrogen bromide | 76
- N#CCCCC(Br)C1CCC1 + ClCl (chlorine) ⇌ N#CCCCC(Cl)(Br)C1CCC1 + Cl (hydrogen chloride): chlorination of a saturated carbon | -114
- C=CCCC(C)F + [H][H] (hydrogen) ⇌ CCCCC(C)F: hydrogenation of the C=C bond | -125
- C=CCCC(C)F + O (water) ⇌ CC(O)CCC(C)F: addition of water to the C=C bond | -49
- C=CCCC(C)F + Br (hydrogen bromide) ⇌ CC(F)CCC(C)Br: addition of hydrogen bromide to the C=C bond | -84
- C=CCCC(C)F + ClCl (chlorine) ⇌ C=CC(Cl)CC(C)F + Cl (hydrogen chloride): chlorination of a saturated carbon | -128
- C=CCCC(C)F + C=CC=C (1,3-butadiene) ⇌ CC(F)CCC1CC=CCC1: Diels-Alder reaction with 1,3-butadiene | -164
- C=CCCC(C)F + Cl (hydrogen chloride) ⇌ CC(F)CCC(C)Cl: addition of hydrogen chloride to the C=C bond | -77
- C=CCCC(C)F + Cl (hydrogen chloride) ⇌ CC(F)CCCCCl: addition of hydrogen chloride to the C=C bond | -61
- C=CCCC(C)F + BrBr (bromine) ⇌ CC(F)CCC(Br)CBr: addition of bromine to the C=C bond | -122
- CN(C)c1nc(C(F)(F)F)cs1 + C (methane) ⇌ Cc1csc(N(C)C)n1 + FC(F)F (fluoroform): exchange of groups with methane | 14
- CN(C)c1nc(C(F)(F)F)cs1 + ClCl (chlorine) ⇌ CN(C)c1nc(C(F)(F)F)c(Cl)s1 + Cl (hydrogen chloride): chlorination of the aromatic ring | -89
- CN(C)c1nc(C(F)(F)F)cs1 + O[N+](=O)[O-] (nitric acid) ⇌ CN(C)c1nc(C(F)(F)F)c([N+](=O)[O-])s1 + O (water): nitration of the aromatic ring with nitric acid | -83
- CN(C)c1nc(C(F)(F)F)cs1 + ClCl (chlorine) ⇌ CN(CCl)c1nc(C(F)(F)F)cs1 + Cl (hydrogen chloride): chlorination of a saturated carbon | -129
- O=C1CC(C2CC2)CN1 + ClCl (chlorine) ⇌ O=C1CC(C2CC2Cl)CN1 + Cl (hydrogen chloride): chlorination of a saturated carbon | -117
- O=C1CC(C2CC2)CN1 + ClCl (chlorine) ⇌ O=C1CC(C2CC2)C(Cl)N1 + Cl (hydrogen chloride): chlorination of a saturated carbon | -140
- O=C1CC(C2CC2)CN1 + [H][H] (hydrogen) ⇌ CC(C)C1CNC(=O)C1: opening of the three-membered ring with hydrogen | -158
- O=C1CC(C2CC2)CN1 + [H][H] (hydrogen) ⇌ CCCC1CNC(=O)C1: opening of the three-membered ring with hydrogen | -151
- COCNC(=O)CCc1ccccc1 + ClCl (chlorine) ⇌ COCNC(=O)CCc1ccccc1Cl + Cl (hydrogen chloride): chlorination of the aromatic ring | -131
- COCNC(=O)CCc1ccccc1 + O[N+](=O)[O-] (nitric acid) ⇌ COCNC(=O)CCc1cccc([N+](=O)[O-])c1 + O (water): nitration of the aromatic ring with nitric acid | -133
- COCNC(=O)CCc1ccccc1 + ClCl (chlorine) ⇌ COC(Cl)NC(=O)CCc1ccccc1 + Cl (hydrogen chloride): chlorination of a saturated carbon | -132
- COCNC(=O)CCc1ccccc1 + C (methane) ⇌ CCC(=O)NCOC + Cc1ccccc1 (toluene): exchange of groups with methane | 16
- COCNC(=O)CCc1ccccc1 + ClCl (chlorine) ⇌ COCNC(=O)CCc1ccc(Cl)cc1 + Cl (hydrogen chloride): chlorination of the aromatic ring | -127
- COCNC(=O)CCc1ccccc1 + ClCl (chlorine) ⇌ O=C(CCc1ccccc1)NCOCCl + Cl (hydrogen chloride): chlorination of a saturated carbon | -133
- COCNC(=O)CCc1ccccc1 + C (methane) ⇌ CCc1ccccc1 (ethylbenzene) + COCNC(C)=O: exchange of groups with methane | 16
- COCNC(=O)CCc1ccccc1 + O (water) ⇌ COCN + O=C(O)CCc1ccccc1: hydrolysis of the C(=O)-N bond | 20